# Computed isomers (isolated molecules, 298.15 K)

## C9H10F2N2S (±0.6 kcal/mol)

| isomer | ΔH relative to the lowest isomer listed (kcal/mol) |
| --- | --- |
| CSc1cnc2c(n1)CC[C@H]2C(F)F | 9.5 |
| FC(F)NC(=S)NCc1ccccc1 | 3.2 |
| Cc1ccc(NC(=S)NC(F)F)cc1 | 0.0 |

## C10H12N2OS (±0.2 kcal/mol)

| isomer | ΔH relative to the lowest isomer listed (kcal/mol) |
| --- | --- |
| CC(=O)C[C@H]1Cc2cncnc2[C@@H]1S | 0.5 |
| CC(=O)C[C@H]1Cc2cncnc2[C@H]1S | 0.0 |

## C15H12N2O3S (±0.9 kcal/mol)

| isomer | ΔH relative to the lowest isomer listed (kcal/mol) |
| --- | --- |
| C#C[C@H]1Cc2c1cc(O)c(OC)c2CC(=O)c1ncsn1 | 92.3 |
| O=C(/C=C(\S)c1ccccc1)Nc1ccccc1[N+](=O)[O-] | 68.1 |
| O=C(Nc1cccs1)c1nc(OCc2ccccc2)co1 | 30.7 |
| CCOc1ccc2c(OC(=O)c3ncns3)cccc2c1 | 14.5 |
| CSc1cnc2c(O)c(O)c3c(C(C)=O)cccc3c2n1 | 0.0 |

## C10H14O (±0.5 kcal/mol)

| isomer | ΔH relative to the lowest isomer listed (kcal/mol) |
| --- | --- |
| CC(=O)CCC#CC1CCC1 | 48.0 |
| COc1ccccc1C(C)C | 0.0 |

## C8H12N6O6S (±0.3 kcal/mol)

| isomer | ΔH relative to the lowest isomer listed (kcal/mol) |
| --- | --- |
| CN[C@H](/C(=N/O)C(=O)OC)S(=O)(=O)c1cnc(NO)nn1 | 2.1 |
| CN[C@H](/C(=N\O)C(=O)OC)S(=O)(=O)c1cnc(NO)nn1 | 0.0 |

## C14H21BN2O3 (±0.9 kcal/mol)

| isomer | ΔH relative to the lowest isomer listed (kcal/mol) |
| --- | --- |
| CCc1cnc2c(C(C)(CC)CC)onc2c1B(O)O | 23.9 |
| CN(C)[C@]1(B(O)O)CCC[C@@H]1C(=O)Nc1ccccc1 | 0.0 |